## Deprotonation enthalpies of CC(CCC(N)=O)Cc1ccccc1 (calculated, isolated molecules, 298.15 K, from a machine-learned potential, ±2 kJ/mol)

ion formed: atom | deprotonation enthalpy (kJ/mol)
CC(CCC([NH-])=O)Cc1ccccc1: N | 1488
CC(C[CH-]C(N)=O)Cc1ccccc1: C | 1548